Deprotonation enthalpies, calculated (isolated molecules, 298.15 K, ±0.02 eV):

**CC(=O)Nc1ccc(N)o1**

ion formed	atom	deprotonation enthalpy (eV)
CC(=O)[N-]c1ccc(N)o1	N	15.038
CC(=O)Nc1ccc([NH-])o1	N	15.385
[CH2-]C(=O)Nc1ccc(N)o1	C	16.067

**COC(=O)C(C)(C)CS**

ion formed	atom	deprotonation enthalpy (eV)
COC(=O)C(C)(C)C[S-]	S	15.148